# Calculated tautomers (isolated molecules, 298.15 K, ±0.4 kcal/mol)

tautomer A: tautomer B | ΔH (A to B) (kcal/mol) | ΔG (A to B) (kcal/mol) | B at equilibrium (%)
- COCCC(C)=O: C=C(O)CCOC | 10.0 | 11.4 | <1
- COCC=C(C)O: C=C(O)CCOC | 2.1 | 2.1 | 3
- C=CC1CC1N=C(C)O: C=CC1CC1NC(C)=O | -11.0 | -11.8 | >99
- C=CC1CC1NC(=C)O: C=CC1CC1NC(C)=O | -23.1 | -23.9 | >99
- C=CC(CO)OC(=C)O: C=CC(CO)OC(C)=O | -26.2 | -26.5 | >99